Geometry and vibrations, calculated (isolated molecules, Å, at the energy minimum)

c1cc2c(ccc3cnnnc32)cn1, C10H6N4:

20
c1cc2c(ccc3cnnnc32)cn1 C10H6N4
N 1.9102 2.6884 0.4323
C -0.3382 2.1333 -0.2349
H -1.3147 2.4563 -0.5615
C 0.6693 3.0357 0.0216
C 2.1572 1.4042 0.5915
C 1.2125 0.3825 0.3587
H -1.5808 -3.5820 -0.2720
N -2.9259 -2.1390 -0.7791
C -0.6922 -1.6076 -0.1191
N -2.2853 0.0819 -0.7158
H 0.8611 -3.0185 0.4413
H 2.5399 -1.2541 0.8668
C -1.0414 -0.2709 -0.3066
C -0.0713 0.7668 -0.0655
N -3.1877 -0.8216 -0.9425
C -1.7278 -2.5147 -0.3846
H 3.1551 1.1366 0.9207
C 1.5400 -1.0005 0.5410
H 0.4991 4.0962 -0.1021
C 0.6208 -1.9727 0.3095

Harmonic vibrations (cm^-1): 98, 114, 210, 224, 239, 370, 406, 414, 458, 494, 506, 557, 576, 636, 652, 737, 758, 759, 816, 837, 859, 872, 893, 941, 952, 963, 991, 1006, 1058, 1076, 1135, 1163, 1198, 1214, 1250, 1277, 1329, 1334, 1363, 1400, 1430, 1480, 1495, 1519, 1585, 1616, 1638, 1671, 3156, 3172, 3183, 3192, 3200, 3226
Zero-point energy: 91.1 kcal/mol
Entropy at 298.15 K (vibrations below 60 cm^-1 counted as 60): 395.5 J/(mol K)
Rotational constants (GHz): 1.673, 0.569, 0.425

c1cc2c(ccc3nnccc32)cn1, C11H7N3:

21
c1cc2c(ccc3nnccc32)cn1 C11H7N3
H -2.5723 -1.6781 2.9945
C 1.5370 1.5748 0.0390
C -1.4870 -1.1209 1.2245
C 1.4350 0.7296 -2.2903
N -0.3044 0.6285 2.9998
C 1.0989 1.5333 1.3191
C -1.8152 -1.0423 2.5598
H 2.3125 2.2679 -0.2585
C -0.5212 -1.0396 -1.6461
C -0.0029 -0.9183 -2.9161
H -1.9896 -1.8297 0.5829
N -1.2355 -0.1872 3.4259
C 0.9844 0.6999 -0.9551
H 2.2172 1.4284 -2.5656
H -0.3709 -1.5422 -3.7189
C -0.0270 -0.2173 -0.6208
C 0.0712 0.6077 1.6980
H -1.2989 -1.7648 -1.4572
C -0.4961 -0.2636 0.7472
N 0.9693 -0.0443 -3.2515
H 1.4956 2.1782 2.0893

Harmonic vibrations (cm^-1): 98, 105, 221, 240, 244, 378, 401, 417, 447, 509, 518, 550, 584, 634, 639, 733, 750, 752, 812, 822, 859, 865, 867, 900, 951, 988, 993, 998, 1047, 1066, 1076, 1111, 1144, 1181, 1205, 1239, 1262, 1298, 1325, 1339, 1370, 1430, 1460, 1486, 1506, 1544, 1603, 1614, 1636, 1670, 3156, 3186, 3186, 3198, 3209, 3216, 3216
Zero-point energy: 99.0 kcal/mol
Entropy at 298.15 K (vibrations below 60 cm^-1 counted as 60): 395.7 J/(mol K)
Rotational constants (GHz): 1.715, 0.552, 0.418

c1cc2c(ccc3nnoc32)nn1, C8H4N4O:

17
c1cc2c(ccc3nnoc32)nn1 C8H4N4O
C 1.1498 -2.3538 1.1125
H 1.6791 -0.5415 2.1391
H 1.7156 -3.0220 1.7442
C 1.1298 -0.9977 1.3284
H -1.6173 -0.8275 -2.2975
H -1.8808 1.6692 -2.2118
C -0.3207 -0.9171 -0.5860
C 0.3638 -0.2337 0.4460
C -1.2758 1.1296 -1.4997
N 0.4769 -2.9689 0.1095
N -0.2431 -2.2681 -0.7222
N -0.5349 3.1616 -0.1563
C -1.1313 -0.2257 -1.5443
C 0.1885 1.1711 0.4606
C -0.5910 1.8144 -0.4664
O 0.7053 2.0567 1.3049
N 0.1861 3.3535 0.8389

Harmonic vibrations (cm^-1): 117, 143, 246, 254, 292, 407, 423, 439, 520, 540, 565, 590, 642, 660, 713, 730, 784, 806, 846, 863, 908, 972, 987, 995, 1044, 1064, 1100, 1145, 1176, 1243, 1265, 1297, 1348, 1427, 1439, 1471, 1481, 1543, 1591, 1626, 1677, 3204, 3215, 3219, 3229
Zero-point energy: 71.8 kcal/mol
Entropy at 298.15 K (vibrations below 60 cm^-1 counted as 60): 378.8 J/(mol K)
Rotational constants (GHz): 1.968, 0.687, 0.509

c1cc2c(ccc3scnc32)cn1, C10H6N2S:

19
c1cc2c(ccc3scnc32)cn1 C10H6N2S
H -1.2478 -1.7308 -1.6253
C -0.5398 -1.7218 -0.8101
S -0.9540 3.2942 -0.7319
C 1.2066 0.6767 1.4593
N 0.8886 -2.9374 0.7049
C 1.2529 -1.7949 1.2437
N -1.5412 0.9600 -1.6744
C -0.1943 1.9256 -0.0144
C -0.1493 -0.4993 -0.2327
C -1.7861 2.2243 -1.8115
H -0.2854 -3.8407 -0.7364
H -2.4666 2.6216 -2.5487
C 0.7772 -0.5283 0.8309
H 1.9674 -1.8472 2.0585
C -0.0046 -2.8850 -0.3156
C -0.6354 0.7709 -0.6527
H 1.0586 2.8059 1.5313
H 1.9185 0.6131 2.2714
C 0.7349 1.8930 1.0536

Harmonic vibrations (cm^-1): 102, 136, 224, 238, 268, 369, 403, 464, 501, 510, 529, 583, 599, 644, 690, 706, 769, 784, 818, 837, 846, 858, 894, 942, 950, 973, 998, 1053, 1103, 1175, 1187, 1211, 1238, 1286, 1323, 1343, 1402, 1425, 1442, 1470, 1491, 1529, 1592, 1618, 1665, 3149, 3185, 3186, 3208, 3217, 3226
Zero-point energy: 86.3 kcal/mol
Entropy at 298.15 K (vibrations below 60 cm^-1 counted as 60): 389.5 J/(mol K)
Rotational constants (GHz): 1.817, 0.543, 0.418

c1cc2c(ccn2C[C@@H]2CN[C@@H]3NCNC[C@@H]23)nn1, C13H18N6:

37
c1cc2c(ccn2C[C@@H]2CN[C@@H]3NCNC[C@@H]23)nn1 C13H18N6
C -2.7570 -0.1748 0.5852
N 1.4355 0.9100 2.0803
C 2.1688 -1.2199 0.3913
C 0.7081 -0.6862 -1.3888
H 2.7230 -3.0475 -0.3588
H -1.2625 -1.5431 -1.3443
C -3.5546 0.4439 1.5372
N -3.3710 2.5743 0.6554
H -1.9878 3.7585 -1.6367
C 1.4029 -2.0596 -1.6171
C 1.0645 0.9723 0.6648
H -0.6481 1.8150 -2.9460
C -1.2638 1.7403 -2.0653
C -2.2555 0.6805 -0.3794
H 0.1611 1.5739 0.5689
H 2.6745 -0.0617 3.4305
N -3.8518 1.7579 1.5770
H -2.5608 -1.2369 0.6187
N 1.8973 -2.4678 -0.2907
C -2.5909 2.0550 -0.2985
H -4.0000 -0.1310 2.3364
H 3.0166 -0.6734 -0.0597
H 3.4493 0.4714 1.9387
H -0.8294 -0.8577 -2.9045
H 1.2298 0.0880 -1.9578
N 2.4749 -1.3449 1.7953
H 2.2110 -1.9516 -2.3464
H 1.7220 -1.8614 2.2401
C -0.7495 -0.7103 -1.8261
H 0.7057 -2.8051 -2.0032
N -1.4554 0.5043 -1.4708
H 1.8607 1.4927 0.1232
C 2.5497 0.0127 2.3533
C -1.9425 2.7130 -1.3918
H 0.6282 0.6386 2.6273
H 0.0967 -0.9362 0.6569
C 0.9003 -0.4334 0.1053

Harmonic vibrations (cm^-1): 28, 35, 47, 79, 114, 170, 208, 219, 233, 278, 292, 338, 362, 379, 407, 441, 478, 491, 512, 554, 564, 601, 612, 625, 646, 659, 746, 752, 760, 793, 809, 820, 832, 859, 886, 907, 910, 914, 923, 942, 966, 982, 1017, 1041, 1041, 1052, 1076, 1092, 1104, 1117, 1133, 1149, 1150, 1160, 1177, 1189, 1203, 1211, 1228, 1245, 1252, 1279, 1308, 1312, 1324, 1340, 1349, 1358, 1381, 1390, 1397, 1399, 1409, 1415, 1420, 1431, 1456, 1471, 1475, 1484, 1496, 1499, 1503, 1529, 1560, 1579, 1650, 2905, 3004, 3008, 3022, 3037, 3047, 3050, 3064, 3098, 3103, 3127, 3191, 3206, 3246, 3277, 3483, 3520, 3542
Zero-point energy: 198.6 kcal/mol
Entropy at 298.15 K (vibrations below 60 cm^-1 counted as 60): 510.8 J/(mol K)
Rotational constants (GHz): 0.646, 0.280, 0.241

c1cc2c(ccn2C[C@@H]2CN[C@H]3NCNC[C@H]23)nn1, C13H18N6:

37
c1cc2c(ccn2C[C@@H]2CN[C@H]3NCNC[C@H]23)nn1 C13H18N6
H -1.7327 -0.5213 1.5046
H -2.4555 -3.6543 -0.0336
H -3.9362 0.7075 0.0742
C 3.7842 -0.9356 1.4131
H -3.6032 -1.6482 -0.4015
N -1.1436 -2.3479 -0.9816
N 1.3714 1.3200 -0.1829
H -1.0588 2.0256 -1.1506
C -0.3997 -1.1048 -0.7635
H 0.2130 2.6876 0.8870
C 3.3646 0.4539 -0.7738
H -2.8965 2.6957 0.1685
H 0.2459 -1.1663 0.1248
N -3.2379 0.7130 0.8099
H -0.5060 -3.1073 -1.1815
C -1.1159 1.4295 -0.2398
H 0.2384 -0.9127 -1.6258
C 2.3831 0.5120 0.2464
N 4.6911 -0.9661 0.4175
H 1.9196 -0.2391 2.2439
H -1.3959 -2.7850 1.0917
N -3.0111 -1.6995 0.4227
H 1.0375 2.4552 -1.9618
N 4.4861 -0.2677 -0.6866
H 0.1600 1.0271 1.4530
C -1.4534 -0.0281 -0.5662
H -2.0891 -0.0375 -1.4580
C 2.5976 -0.2156 1.4028
H 4.0511 -1.5388 2.2690
H 3.4067 1.4717 -2.7785
C -2.3546 -0.4244 0.6040
H -2.0052 2.2088 1.6011
C -2.3495 1.8718 0.6203
C -1.9817 -2.6960 0.1661
C 1.7040 1.7867 -1.4446
C 0.1663 1.6469 0.5560
C 2.9059 1.2831 -1.8464

Harmonic vibrations (cm^-1): 31, 34, 45, 105, 127, 160, 208, 227, 235, 260, 289, 318, 372, 378, 406, 428, 453, 494, 520, 550, 579, 597, 624, 626, 635, 696, 742, 756, 792, 802, 809, 819, 829, 829, 885, 892, 914, 920, 929, 945, 965, 987, 994, 1012, 1039, 1047, 1055, 1096, 1107, 1126, 1135, 1145, 1154, 1162, 1190, 1202, 1205, 1219, 1231, 1247, 1265, 1272, 1288, 1314, 1321, 1333, 1345, 1365, 1367, 1388, 1394, 1398, 1404, 1423, 1426, 1458, 1464, 1472, 1472, 1499, 1503, 1508, 1511, 1515, 1561, 1580, 1650, 2960, 2964, 2979, 3020, 3028, 3034, 3066, 3085, 3097, 3110, 3116, 3190, 3205, 3255, 3277, 3475, 3493, 3534
Zero-point energy: 198.7 kcal/mol
Entropy at 298.15 K (vibrations below 60 cm^-1 counted as 60): 509.1 J/(mol K)
Rotational constants (GHz): 0.704, 0.255, 0.222